## Conformers, computed (gas phase, atoms numbered as in the SMILES, hydrogens last, ±0.1 kcal/mol)

### Nc1ccc(/C=C/C=C/C=O)cc1

conformer: shape | relative energy (kcal/mol)
- 1: H14-N1-C2-C3 -158°; C4-C5-C6-C7 1°; C6-C7-C8-C9 -180°; C8-C9-C10-O11 -180° | 0.00
- 2: H14-N1-C2-C3 -25°; C4-C5-C6-C7 179°; C6-C7-C8-C9 180°; C8-C9-C10-O11 0° | 1.87
- 3: H14-N1-C2-C3 158°; C4-C5-C6-C7 -6°; C6-C7-C8-C9 -17°; C8-C9-C10-O11 -179° | 3.24
- 4: H14-N1-C2-C3 -25°; C4-C5-C6-C7 172°; C6-C7-C8-C9 -21°; C8-C9-C10-O11 -1° | 5.35

### Nc1ccc(/C=C/C=C\C=O)cc1

- 1: H14-N1-C2-C3 -26°; C4-C5-C6-C7 0°; C6-C7-C8-C9 -180°; C8-C9-C10-O11 0° | 0.00
- 2: H14-N1-C2-C3 158°; C4-C5-C6-C7 -172°; C6-C7-C8-C9 38°; C8-C9-C10-O11 -170° | 3.38

### Nc1ccc(/C=C\C=C/C=O)cc1

- 1: H14-N1-C2-C3 26°; C4-C5-C6-C7 -146°; C6-C7-C8-C9 -172°; C8-C9-C10-O11 5° | 0.00
- 2: H14-N1-C2-C3 -26°; C4-C5-C6-C7 -90°; C6-C7-C8-C9 180°; C8-C9-C10-O11 180° | 1.54
- 3: H14-N1-C2-C3 -157°; C4-C5-C6-C7 145°; C6-C7-C8-C9 -51°; C8-C9-C10-O11 172° | 2.31
- 4: H14-N1-C2-C3 -157°; C4-C5-C6-C7 -150°; C6-C7-C8-C9 53°; C8-C9-C10-O11 -176° | 2.65

### CNOC(C)=O

- 1: C1-N2-O3-C4 -96°; N2-O3-C4-C5 179°; hydrogen bond N2-H···O6 2.05 Å | 0.00
- 2: C1-N2-O3-C4 -133°; N2-O3-C4-C5 177° | 3.73
- 3: C1-N2-O3-C4 -119°; N2-O3-C4-C5 1° | 4.09

### FC(F)(F)Oc1ccc(S)nn1

- 1: F1-C2-O5-C6 -62°; C2-O5-C6-C7 180°; C8-C9-S10-H15 -179° | 0.00
- 2: F1-C2-O5-C6 -179°; C2-O5-C6-C7 179°; C8-C9-S10-H15 0° | 1.62
- 3: F1-C2-O5-C6 -56°; C2-O5-C6-C7 99°; C8-C9-S10-H15 -179° | 1.63
- 4: F1-C2-O5-C6 -61°; C2-O5-C6-C7 0°; C8-C9-S10-H15 -180° | 1.73

### NN[C@H]1CC[C@@H](S(N)(=O)=O)C[C@H](C(N)=O)C1

- 1: H17-N1-N2-C3 -28°; N1-N2-C3-C4 163°; C5-C6-S7-N8 -166°; C6-S7-N8-H26 111°; C11-C12-C13-N14 78°; hydrogen bond N14-H···O10 2.20 Å | 0.00
- 2: H17-N1-N2-C3 155°; N1-N2-C3-C4 163°; C5-C6-S7-N8 72°; C6-S7-N8-H26 82°; C11-C12-C13-N14 -115°; hydrogen bond N8-H···O15 2.11 Å | 1.29
- 3: H17-N1-N2-C3 25°; N1-N2-C3-C4 171°; C5-C6-S7-N8 -59°; C6-S7-N8-H26 -117°; C11-C12-C13-N14 34°; hydrogen bond N14-H···O9 2.21 Å | 1.35
- 4: H17-N1-N2-C3 31°; N1-N2-C3-C4 74°; C5-C6-S7-N8 -173°; C6-S7-N8-H26 114°; C11-C12-C13-N14 36° | 2.15
- 5: H17-N1-N2-C3 -30°; N1-N2-C3-C4 168°; C5-C6-S7-N8 -177°; C6-S7-N8-H26 -116°; C11-C12-C13-N14 72° | 2.44